Reaction enthalpies from bond strengths (computed, gas phase, 298.15 K, bond dissociation enthalpies in kJ/mol, ±2 kJ/mol):

C#CCC#CCCN + CCl -> C#CCC#CCCC + NCl; broken C-N in C#CCC#CCCN 366.2, C-Cl in CCl 349.7; formed C-C in C#CCC#CCCC 379.8, N-Cl in NCl 256.4; ΔH 715.9 - 636.2 = 79.7 kJ/mol